## Tautomeric equilibria, calculated (isolated molecules, 298.15 K, ±1.5 kJ/mol)

tautomer A: tautomer B, ΔH (A to B) (kJ/mol), ΔG (A to B) (kJ/mol)
N#Cc1cc(F)n[nH]1: N#Cc1cc(F)[nH]n1, 10.4, 10.5